## Isomers (calculated, gas phase, 298.15 K)

### C13H21N3O3Si (±4 kJ/mol)

isomer	enthalpy above the lowest of these (kJ/mol)
C=Cc1ncc([Si](C)(C)CCN)n1C(=O)OCC(C)=O	158.1
CC(=O)N[C@](C)(c1ccncn1)[C@@H](C(=O)O)[Si](C)(C)C	0.0

### C6H13BO2 (±1.7 kJ/mol)

isomer	enthalpy above the lowest of these (kJ/mol)
CCC1(B(O)O)CCC1	40.6
CC(C)(C)BCC(=O)O	245.3
CC(C)/C=C/CB(O)O	0.9
C/C(=C\C(C)C)B(O)O	0.0
CC(=O)OCBC(C)C	294.3
COCBCCC(C)=O	385.6

### C7H13N3O (±0.9 kJ/mol)

isomer	enthalpy above the lowest of these (kJ/mol)
C=C[C@H]1[N@@](CN)[C@]1(C)C(N)=O	12.1
C=C[C@H]1[N@@](CN)[C@@]1(C)C(N)=O	13.7
C=C[C@H]1[N@](CN)[C@]1(C)C(N)=O	6.4
C=C[C@H]1[N@](CN)[C@@]1(C)C(N)=O	0.0